Computed isomers (isolated molecules, 298.15 K)

C12H17N (±0.2 kcal/mol):

| isomer | ΔH relative to the lowest isomer listed (kcal/mol) |
| --- | --- |
| CC(C)[C@H]1CC[C@@H]1c1ccncc1 | 0.0 |
| CC(C)[C@H]1CC[C@H]1c1ccncc1 | 2.1 |

C2H5ClO (±0.2 kcal/mol):

| isomer | ΔH relative to the lowest isomer listed (kcal/mol) |
| --- | --- |
| C[C@H](O)Cl | 0.0 |
| OCCCl | 5.6 |
| COCCl | 14.6 |

C9H16O2 (±0.5 kcal/mol):

| isomer | ΔH relative to the lowest isomer listed (kcal/mol) |
| --- | --- |
| O=C(O)C1CCCCCCC1 | 0.0 |
| CO[C@H](C=O)/C=C/C(C)(C)C | 41.1 |
| C=CO[C@H](/C=C/C(C)C)OC | 53.0 |
| C=C(CO/C=C/C(C)C)OC | 54.4 |
| OC[C@H](CC1CCC1)[C@@H]1CO1 | 61.4 |

C8H10F3N3O4 (±0.3 kcal/mol):

| isomer | ΔH relative to the lowest isomer listed (kcal/mol) |
| --- | --- |
| CC(=O)N1CC[C@]2(OC(F)(F)F)[C@H]([N+](=O)[O-])[C@]12N | 0.0 |
| CC(=O)N1CC[C@]2(OC(F)(F)F)[C@@H]([N+](=O)[O-])[C@]12N | 4.6 |

C9H19NO (±0.2 kcal/mol):

| isomer | ΔH relative to the lowest isomer listed (kcal/mol) |
| --- | --- |
| CN(/C=C/C(C)(C)C)CCO | 0.0 |
| CN(/C=C\C(C)(C)C)CCO | 5.6 |

C10H9N3O2 (±0.7 kcal/mol):

| isomer | ΔH relative to the lowest isomer listed (kcal/mol) |
| --- | --- |
| O=[N+]([O-])c1c[nH]c(Cc2ccccc2)n1 | 0.0 |
| O=[N+]([O-])c1nc2ccc(C3CC3)cc2[nH]1 | 17.0 |

C3H6ClNO (±0.16 kcal/mol):

| isomer | ΔH relative to the lowest isomer listed (kcal/mol) |
| --- | --- |
| CO[C@H]1C[N@]1Cl | 0.0 |
| CO[C@H]1C[N@@]1Cl | 2.9 |

C3H7NO3Si (±0.18 kcal/mol):

| isomer | ΔH relative to the lowest isomer listed (kcal/mol) |
| --- | --- |
| O=C(O)C/C([SiH3])=N/O | 0.0 |
| O=C(O)C/C([SiH3])=N\O | 1.8 |